# Bond dissociation enthalpies (calculated, isolated molecules, 298.15 K, machine-learned potential, ±0.5 kcal/mol)

## O=C1OC(C2CC2)CC1[N+](=O)[O-]

bond: radicals formed, bond dissociation enthalpy (kcal/mol)
- C-C: O=C1O[CH]CC1[N+](=O)[O-] + [CH]1CC1, 100.4
- C-H: O=C1O[C](C2CC2)CC1[N+](=O)[O-] + [H], 95.7
- C-H: O=C1OC([C]2CC2)CC1[N+](=O)[O-] + [H], 108.2
- C-H: O=C1OC(C2[CH]C2)CC1[N+](=O)[O-] + [H], 109.5
- C-H: O=C1OC(C2CC2)[CH]C1[N+](=O)[O-] + [H], 99.9
- C-H: O=C1OC(C2CC2)C[C]1[N+](=O)[O-] + [H], 97.0
- C-N: O=C1[CH]CC(C2CC2)O1 + O=[N+][O-], 51.4

## O=C1OC(CO)CC1Br

- C-C: O=C1O[CH]CC1Br + [CH2]O, 88.8
- C-O: [CH2]C1CC(Br)C(=O)O1 + [OH], 96.4
- C-Br: O=C1[CH]CC(CO)O1 + [Br], 62.3
- C-H: O=C1O[C](CO)CC1Br + [H], 98.3
- C-H: O=C1OC([CH]O)CC1Br + [H], 96.8
- O-H: [O]CC1CC(Br)C(=O)O1 + [H], 107.6
- C-H: O=C1OC(CO)[CH]C1Br + [H], 97.7
- C-H: O=C1OC(CO)C[C]1Br + [H], 92.1